Calculated proton affinities (gas phase, 298.15 K, from a machine-learned potential, ±0.02 eV)

CS(=O)(=O)CCCCOS(C)(=O)=O

ion formed                     atom  proton affinity (eV)
CS(=O)(=O)CCCCOS(C)(=O)=[OH+]  O     9.131
CS(=O)(=O)OCCCCS(C)(=O)=[OH+]  O     9.129

CS(=O)(=O)OCCCCC=O

ion formed              atom  proton affinity (eV)
CS(=O)(=[OH+])OCCCCC=O  O     9.124
CS(=O)(=O)OCCCCC=[OH+]  O     9.120
CS(=O)(=O)[OH+]CCCCC=O  O     8.555

CS(=O)(=O)OCCCCCl

ion formed             atom  proton affinity (eV)
CS(=O)(=[OH+])OCCCCCl  O     8.605
CS(=O)(=O)[OH+]CCCCCl  O     8.129